Proton affinities (computed, gas phase, 298.15 K, from a machine-learned potential, ±0.02 eV)

CC(C)CC=CC(=O)CS:

| ion formed | atom | proton affinity (eV) |
| --- | --- | --- |
| CC(C)CC=CC(=[OH+])CS | O | 9.083 |

CC(C)CC=CC(=O)CS(C)(=O)=O:

| ion formed | atom | proton affinity (eV) |
| --- | --- | --- |
| CC(C)CC=CC(=[OH+])CS(C)(=O)=O | O | 8.938 |

CC=CC(=O)CC(C)(C)C:

| ion formed | atom | proton affinity (eV) |
| --- | --- | --- |
| CC=CC(=[OH+])CC(C)(C)C | O | 9.132 |

CC=CC(=O)CC(C)=O:

| ion formed | atom | proton affinity (eV) |
| --- | --- | --- |
| CC=CC(=[OH+])CC(C)=O | O | 9.302 |

CC=CC(=O)CC(F)(F)F:

| ion formed | atom | proton affinity (eV) |
| --- | --- | --- |
| CC=CC(=[OH+])CC(F)(F)F | O | 8.616 |

CC=CC(=O)CC(N)=O:

| ion formed | atom | proton affinity (eV) |
| --- | --- | --- |
| CC=CC(=O)CC(N)=[OH+] | O | 9.503 |